# Bond dissociation enthalpies, calculated (isolated molecules, 298.15 K, ±1.9 kJ/mol)

## CC(C)[SiH2]OCC=O

bond,radicals formed,bond dissociation enthalpy (kJ/mol)
C-C,[CH3] (methyl radical) + C[CH][SiH2]OCC=O,353
C-Si,C[CH]C (isopropyl radical) + O=CCO[SiH2],356
O-Si,CC(C)[SiH2] + [O]CC=O,487
C-O,CC(C)[SiH2][O] + [CH2]C=O,367
C-C,[CH2]O[SiH2]C(C)C + [CH]=O (formyl radical),334
C-H,[CH2]C(C)[SiH2]OCC=O + [H] (hydrogen atom),414
C-H,C[C](C)[SiH2]OCC=O + [H] (hydrogen atom),391
Si-H,CC(C)[SiH]OCC=O + [H] (hydrogen atom),392
C-H,CC(C)[SiH2]O[CH]C=O + [H] (hydrogen atom),335
C-H,CC(C)[SiH2]OC[C]=O + [H] (hydrogen atom),375

## CCCO[SiH2]OC(C)=O

bond,radicals formed,bond dissociation enthalpy (kJ/mol)
C-C,[CH3] (methyl radical) + [CH2]CO[SiH2]OC(C)=O,380
C-C,[CH2]C (ethyl radical) + [CH2]O[SiH2]OC(C)=O,370
C-O,[CH2]CC + CC(=O)O[SiH2][O],413
O-Si,CCC[O] + CC(=O)O[SiH2],509
O-Si,CCCO[SiH2] + CC([O])=O,515
C-O,CCCO[SiH2][O] + C[C]=O (acetyl radical),460
C-C,CCCO[SiH2]O[C]=O + [CH3] (methyl radical),395
C-H,[CH2]CCO[SiH2]OC(C)=O + [H] (hydrogen atom),426
C-H,C[CH]CO[SiH2]OC(C)=O + [H] (hydrogen atom),418
C-H,CC[CH]O[SiH2]OC(C)=O + [H] (hydrogen atom),406
Si-H,CCCO[SiH]OC(C)=O + [H] (hydrogen atom),399
C-H,[CH2]C(=O)O[SiH2]OCCC + [H] (hydrogen atom),412

## CCCO[SiH3]

bond,radicals formed,bond dissociation enthalpy (kJ/mol)
C-C,[CH3] (methyl radical) + [CH2]CO[SiH3],380
C-C,[CH2]C (ethyl radical) + [CH2]O[SiH3],365
C-O,[CH2]CC + [O][SiH3],405
O-Si,CCC[O] + [SiH3],469
C-H,[CH2]CCO[SiH3] + [H] (hydrogen atom),425
C-H,C[CH]CO[SiH3] + [H] (hydrogen atom),418
C-H,CC[CH]O[SiH3] + [H] (hydrogen atom),401
Si-H,CCCO[SiH2] + [H] (hydrogen atom),388